# Heats of reaction (calculated, gas phase, 298.15 K, ±3 kJ/mol)

| reaction | heat of reaction (kJ/mol) | ΔG (kJ/mol) |
| --- | --- | --- |
| O=C(O)Oc1nnn(CCOC(CSc2ncco2)C(=O)O)n1 + O[N+](=O)[O-] ⇌ O=C(O)Oc1nnn(CCOC(CSc2ncc([N+](=O)[O-])o2)C(=O)O)n1 + O | -81 | -72 |
| C#CCC(C(N)=O)c1ccccc1 + O[N+](=O)[O-] ⇌ C#CCC(C(N)=O)c1cccc([N+](=O)[O-])c1 + O | -127 | -121 |
| C#CCC(C(N)=O)c1ccccc1 + C ⇌ C#CCC(C)c1ccccc1 + NC=O | 36 | 25 |
| C#Cc1ccc(C=O)cc1C=O + O[N+](=O)[O-] ⇌ C#Cc1ccc(C=O)c([N+](=O)[O-])c1C=O + O | -77 | -71 |
| C#Cc1ccc(C=O)cc1C=O + NO ⇌ C#Cc1ccc(C=NO)cc1C=O + O | -56 | -50 |
| C1CC2OCSCC2CS1 + OO ⇌ O=S1COC2CCSCC2C1 + O | -229 | -222 |
| C1CC2OCSCC2CS1 + OO ⇌ O=S1CCC2OCSCC2C1 + O | -246 | -238 |